Bond lengths and angles, computed (isolated molecules, atoms numbered as in the SMILES, hydrogens last)

**CC(=O)CC[C@@H](N)OC(C)=O**

| bond | length (Å) |
| --- | --- |
| C1-C2 | 1.508 |
| C2=O3 | 1.212 |
| C2-C4 | 1.516 |
| C4-C5 | 1.529 |
| C5-C6 | 1.513 |
| C6-N7 | 1.421 |
| C6-O8 | 1.460 |
| O8-C9 | 1.348 |
| C9-C10 | 1.497 |
| C9=O11 | 1.206 |

| angle | value (degrees) |
| --- | --- |
| C1-C2-O3 | 121.4 |
| C1-C2-C4 | 117.2 |
| O3-C2-C4 | 121.3 |
| C2-C4-C5 | 115.4 |
| C4-C5-C6 | 112.8 |
| C5-C6-N7 | 111.9 |
| C5-C6-O8 | 104.8 |
| N7-C6-O8 | 113.8 |
| C6-O8-C9 | 115.6 |
| O8-C9-C10 | 110.9 |
| O8-C9-O11 | 123.2 |
| C10-C9-O11 | 125.9 |

**CC(=O)CC[C@@H](OC(C)=O)C(C)C**

| bond | length (Å) |
| --- | --- |
| C1-C2 | 1.502 |
| C2=O3 | 1.212 |
| C2-C4 | 1.516 |
| C4-C5 | 1.521 |
| C5-C6 | 1.518 |
| C6-O7 | 1.454 |
| O7-C8 | 1.340 |
| C8-C9 | 1.501 |
| C8=O10 | 1.207 |
| C6-C11 | 1.526 |
| C11-C12 | 1.524 |
| C11-C13 | 1.525 |

| angle | value (degrees) |
| --- | --- |
| C1-C2-O3 | 122.3 |
| C1-C2-C4 | 116.4 |
| O3-C2-C4 | 121.3 |
| C2-C4-C5 | 113.0 |
| C4-C5-C6 | 113.1 |
| C5-C6-O7 | 108.7 |
| C5-C6-C11 | 115.0 |
| O7-C6-C11 | 106.4 |
| C6-O7-C8 | 117.7 |
| O7-C8-C9 | 110.7 |
| O7-C8-O10 | 124.5 |
| C9-C8-O10 | 124.8 |
| C6-C11-C12 | 113.1 |
| C6-C11-C13 | 110.6 |

**CC(=O)CC[C@@H](OC(C)=O)c1ccccc1**

| bond | length (Å) |
| --- | --- |
| C1-C2 | 1.506 |
| C2=O3 | 1.212 |
| C2-C4 | 1.515 |
| C4-C5 | 1.518 |
| C5-C6 | 1.519 |
| C6-O7 | 1.447 |
| O7-C8 | 1.350 |
| C8-C9 | 1.500 |
| C8=O10 | 1.202 |
| C6-C11 | 1.504 |
| C11:C12 | 1.391 |
| C12:C13 | 1.391 |
| C13:C14 | 1.390 |
| C14:C15 | 1.391 |
| C15:C16 | 1.390 |
| C16:C11 | 1.394 |

| angle | value (degrees) |
| --- | --- |
| C1-C2-O3 | 121.9 |
| C1-C2-C4 | 116.2 |
| O3-C2-C4 | 121.9 |
| C2-C4-C5 | 113.5 |
| C4-C5-C6 | 112.8 |
| C5-C6-O7 | 105.9 |
| C5-C6-C11 | 112.1 |
| O7-C6-C11 | 110.5 |
| C6-O7-C8 | 115.6 |
| O7-C8-C9 | 110.8 |
| O7-C8-O10 | 123.8 |
| C9-C8-O10 | 125.4 |
| C6-C11-C12 | 119.8 |
| C6-C11-C16 | 120.7 |